## Geometry (calculated, gas phase, Å, at the energy minimum)

41
C13H18Cl2FN3OS3
Cl 0.745 -2.268 -3.760
H 0.525 1.457 -2.489
H -0.032 -1.165 0.240
H -2.498 -0.770 -0.892
F -0.890 -2.196 -1.807
H 1.727 0.447 -3.331
H 1.542 -1.580 2.469
H 3.363 1.874 4.671
H -1.846 -1.230 -3.834
C -2.296 0.298 -0.922
N -0.342 2.441 2.325
H 0.821 -2.972 -0.677
H -0.619 -0.025 -4.222
H -0.845 1.713 -0.240
C 0.165 -0.208 -0.242
N 0.660 -1.107 2.624
C -0.174 -1.284 -2.565
C 1.829 0.945 3.284
C 0.851 0.315 2.386
H 2.129 1.170 -1.793
C -1.161 -0.498 -3.407
C 1.318 0.725 -2.362
C 0.797 -0.515 -1.639
H 2.511 -3.260 -0.661
C -0.505 1.050 2.454
C -1.093 0.670 -0.036
H 0.373 -1.254 3.584
N 1.754 -2.600 -0.687
S -2.083 0.845 -2.631
H -1.707 -0.529 1.661
H 0.321 2.815 2.990
Cl -1.234 0.616 4.130
C 2.021 -1.443 -1.358
H -2.432 1.066 1.632
O 3.142 -1.129 -1.688
H -4.502 0.954 -1.446
H -1.223 2.928 2.406
C -1.509 0.520 1.443
S -3.784 1.197 -0.344
C 2.643 1.444 4.019
S 1.537 0.542 0.712
SMILES: C#C[C@]1(N)S[C@H]2[C@H](C[C@@]1(N)Cl)[C@@H](S)SC[C@@](F)(Cl)[C@]2(C)C(N)=O

24
C10H10N2S2
H 2.225 -2.811 -0.960
C -0.315 -1.037 0.696
N 0.002 0.263 0.106
S 0.364 5.037 0.106
H -0.213 -3.042 -2.071
C 0.133 -2.307 -1.344
C 1.252 -2.881 -0.481
H -1.415 -2.774 0.088
C -0.198 1.322 0.784
C 0.723 2.849 -1.062
C -1.113 -0.981 1.920
H 0.491 -1.430 -1.880
H -2.372 -0.863 3.802
N -0.099 3.708 0.944
C 0.907 4.187 -1.265
H 1.322 4.684 -2.126
C -1.787 -0.907 2.917
S 1.277 -1.892 1.051
C -0.975 -1.897 -0.388
H 0.974 2.062 -1.753
H -1.765 -1.325 -0.872
H 1.059 -3.920 -0.221
H -0.617 1.330 1.791
C 0.143 2.627 0.216
SMILES: C#C[C@]1(/N=C/c2ccsn2)CCCS1